Calculated conformers (isolated molecules, atoms numbered as in the SMILES, hydrogens last, from a machine-learned potential, ±0.4 kJ/mol)

C#CC/C=C\C(=O)CO:

{"conformer": "1", "shape": "C2-C3-C4-C5 178°; C4-C5-C6-O7 1°; C5-C6-C8-O9 180°; C6-C8-O9-H17 0°; hydrogen bond O9-H···O7 2.01 Å", "relative_energy_kj_per_mol": 0.00}
{"conformer": "2", "shape": "C2-C3-C4-C5 139°; C4-C5-C6-O7 15°; C5-C6-C8-O9 180°; C6-C8-O9-H17 1°; hydrogen bond O9-H···O7 2.01 Å", "relative_energy_kj_per_mol": 0.93}
{"conformer": "3", "shape": "C2-C3-C4-C5 105°; C4-C5-C6-O7 180°; C5-C6-C8-O9 -175°; C6-C8-O9-H17 -4°; hydrogen bond O9-H···O7 1.97 Å", "relative_energy_kj_per_mol": 12.05}
{"conformer": "4", "shape": "C2-C3-C4-C5 118°; C4-C5-C6-O7 180°; C5-C6-C8-O9 -178°; C6-C8-O9-H17 -2°; hydrogen bond O9-H···O7 1.96 Å", "relative_energy_kj_per_mol": 12.23}

C#CC/C=C/C(=O)COC:

{"conformer": "1", "shape": "C2-C3-C4-C5 0°; C4-C5-C6-O7 5°; C5-C6-C8-O9 30°; C6-C8-O9-C10 72°", "relative_energy_kj_per_mol": 0.00}
{"conformer": "2", "shape": "C2-C3-C4-C5 1°; C4-C5-C6-O7 1°; C5-C6-C8-O9 6°; C6-C8-O9-C10 180°", "relative_energy_kj_per_mol": 0.59}
{"conformer": "3", "shape": "C2-C3-C4-C5 0°; C4-C5-C6-O7 0°; C5-C6-C8-O9 -177°; C6-C8-O9-C10 -74°", "relative_energy_kj_per_mol": 1.99}
{"conformer": "4", "shape": "C2-C3-C4-C5 0°; C4-C5-C6-O7 -173°; C5-C6-C8-O9 48°; C6-C8-O9-C10 66°", "relative_energy_kj_per_mol": 2.11}
{"conformer": "5", "shape": "C2-C3-C4-C5 -123°; C4-C5-C6-O7 3°; C5-C6-C8-O9 -7°; C6-C8-O9-C10 179°", "relative_energy_kj_per_mol": 4.18}

C#CC/C=C\C(=O)COC:

{"conformer": "1", "shape": "C2-C3-C4-C5 -174°; C4-C5-C6-O7 -4°; C5-C6-C8-O9 7°; C6-C8-O9-C10 -180°", "relative_energy_kj_per_mol": 0.00}
{"conformer": "2", "shape": "C2-C3-C4-C5 167°; C4-C5-C6-O7 9°; C5-C6-C8-O9 29°; C6-C8-O9-C10 72°", "relative_energy_kj_per_mol": 0.12}
{"conformer": "3", "shape": "C2-C3-C4-C5 -163°; C4-C5-C6-O7 -11°; C5-C6-C8-O9 -26°; C6-C8-O9-C10 -74°", "relative_energy_kj_per_mol": 0.12}
{"conformer": "4", "shape": "C2-C3-C4-C5 146°; C4-C5-C6-O7 16°; C5-C6-C8-O9 29°; C6-C8-O9-C10 72°", "relative_energy_kj_per_mol": 0.41}
{"conformer": "5", "shape": "C2-C3-C4-C5 175°; C4-C5-C6-O7 4°; C5-C6-C8-O9 178°; C6-C8-O9-C10 74°", "relative_energy_kj_per_mol": 2.81}

C#CC/C=C/C(=O)COC(F)(F)F:

{"conformer": "1", "shape": "C2-C3-C4-C5 0°; C4-C5-C6-O7 3°; C5-C6-C8-O9 20°; C6-C8-O9-C10 89°; C8-O9-C10-F11 66°", "relative_energy_kj_per_mol": 0.00}
{"conformer": "2", "shape": "C2-C3-C4-C5 1°; C4-C5-C6-O7 4°; C5-C6-C8-O9 14°; C6-C8-O9-C10 -176°; C8-O9-C10-F11 -179°", "relative_energy_kj_per_mol": 0.01}
{"conformer": "3", "shape": "C2-C3-C4-C5 0°; C4-C5-C6-O7 0°; C5-C6-C8-O9 -180°; C6-C8-O9-C10 -179°; C8-O9-C10-F11 -180°", "relative_energy_kj_per_mol": 3.94}
{"conformer": "4", "shape": "C2-C3-C4-C5 0°; C4-C5-C6-O7 -1°; C5-C6-C8-O9 179°; C6-C8-O9-C10 96°; C8-O9-C10-F11 -173°", "relative_energy_kj_per_mol": 4.31}
{"conformer": "5", "shape": "C2-C3-C4-C5 124°; C4-C5-C6-O7 -2°; C5-C6-C8-O9 12°; C6-C8-O9-C10 -174°; C8-O9-C10-F11 62°", "relative_energy_kj_per_mol": 4.58}